Bonds broken and formed, calculated (isolated molecules, 298.15 K, bond dissociation enthalpies in kJ/mol, ±2 kJ/mol):

CCC(C)(O)C#N + ClCl (chlorine) -> CCCl (chloroethane) + CC(O)(Cl)C#N; broken C-C in CCC(C)(O)C#N 323.0, Cl-Cl in ClCl (chlorine) 242.0; formed C-Cl in CCCl (chloroethane) 354.2, C-Cl in CC(O)(Cl)C#N 290.2; ΔH 565.0 - 644.4 = -79.4 kJ/mol

CCCC(O)(C#N)CC + Br (hydrogen bromide) -> CCCC(O)(Br)CC + C#N (hydrogen cyanide); broken C-C in CCCC(O)(C#N)CC 477.7, Br-H in Br (hydrogen bromide) 364.7; formed C-Br in CCCC(O)(Br)CC 294.1, C-H in C#N (hydrogen cyanide) 528.3; ΔH 842.4 - 822.4 = 20.0 kJ/mol

COC(=O)C(C)(O)C#N + CCl (chloromethane) -> COC(C)=O (methyl acetate) + CC(O)(Cl)C#N; broken C-C in COC(=O)C(C)(O)C#N 323.2, C-Cl in CCl (chloromethane) 349.7; formed C-C in COC(C)=O (methyl acetate) 395.3, C-Cl in CC(O)(Cl)C#N 290.2; ΔH 672.9 - 685.5 = -12.6 kJ/mol